## Calculated conformers (gas phase, atoms numbered as in the SMILES, hydrogens last, machine-learned potential, ±0.1 kcal/mol)

### O=C(Nc1ccc(CCO)[nH]1)c1noc2c([N+](=O)[O-])nccc12

conformer  shape                                                                                                                                                          relative energy (kcal/mol)
1          O1-C2-N3-C4 0°; C2-N3-C4-C5 -178°; C6-C7-C8-C9 129°; C7-C8-C9-O10 68°; C8-C9-O10-H31 -174°; hydrogen bond N11-H···O1 2.14 Å; hydrogen bond N11-H···O10 2.25 Å  0.00
2          O1-C2-N3-C4 0°; C2-N3-C4-C5 178°; C6-C7-C8-C9 97°; C7-C8-C9-O10 60°; C8-C9-O10-H31 -71°; hydrogen bond N11-H···O1 2.08 Å                                       0.73
3          O1-C2-N3-C4 0°; C2-N3-C4-C5 180°; C6-C7-C8-C9 -100°; C7-C8-C9-O10 -176°; C8-C9-O10-H31 -66°; hydrogen bond N11-H···O1 2.07 Å                                   2.08
4          O1-C2-N3-C4 -1°; C2-N3-C4-C5 180°; C6-C7-C8-C9 106°; C7-C8-C9-O10 -177°; C8-C9-O10-H31 -66°; hydrogen bond N11-H···O1 2.06 Å                                   2.25
5          O1-C2-N3-C4 1°; C2-N3-C4-C5 4°; C6-C7-C8-C9 -103°; C7-C8-C9-O10 -58°; C8-C9-O10-H31 84°                                                                        5.02

### CC(=O)OC[C@@H](CC=O)c1ccc(C#N)cc1

conformer  shape                                                                                      relative energy (kcal/mol)
1          C1-C2-O4-C5 175°; C2-O4-C5-C6 96°; O4-C5-C6-C7 -67°; C5-C6-C7-C8 -66°; C6-C7-C8-O9 -17°    0.00
2          C1-C2-O4-C5 -177°; C2-O4-C5-C6 -104°; O4-C5-C6-C7 63°; C5-C6-C7-C8 -168°; C6-C7-C8-O9 10°  0.05
3          C1-C2-O4-C5 175°; C2-O4-C5-C6 -105°; O4-C5-C6-C7 -65°; C5-C6-C7-C8 -73°; C6-C7-C8-O9 -2°   0.10
4          C1-C2-O4-C5 179°; C2-O4-C5-C6 -79°; O4-C5-C6-C7 -178°; C5-C6-C7-C8 -167°; C6-C7-C8-O9 8°   0.20
5          C1-C2-O4-C5 178°; C2-O4-C5-C6 103°; O4-C5-C6-C7 -55°; C5-C6-C7-C8 -161°; C6-C7-C8-O9 10°   0.50

### CO[C@@H]1C(=O)NC(=O)[C@@H]1[SiH3]

conformer  shape             relative energy (kcal/mol)
1          C1-O2-C3-C4 -79°  0.00
2          C1-O2-C3-C4 39°   3.65

### NC[C@@H]1O[C@H]1Cc1ccccc1

conformer  shape                                                                    relative energy (kcal/mol)
1          H13-N1-C2-C3 -179°; N1-C2-C3-O4 42°; O4-C5-C6-C7 160°; C5-C6-C7-C8 -94°  0.00
2          H13-N1-C2-C3 64°; N1-C2-C3-O4 -77°; O4-C5-C6-C7 162°; C5-C6-C7-C8 89°    0.01
3          H13-N1-C2-C3 -63°; N1-C2-C3-O4 -70°; O4-C5-C6-C7 163°; C5-C6-C7-C8 85°   0.13
4          H13-N1-C2-C3 -62°; N1-C2-C3-O4 -71°; O4-C5-C6-C7 -79°; C5-C6-C7-C8 68°   0.15
5          H13-N1-C2-C3 173°; N1-C2-C3-O4 165°; O4-C5-C6-C7 165°; C5-C6-C7-C8 108°  0.15

### C[Si](C)(C)[C@@]12CCCC[C@H]1[C@@H](/N=N/[C@@H]1Cc3nn[nH]c3[C@H]1Br)CC2

conformer  shape                                                                                                                          relative energy (kcal/mol)
1          C1-Si2-C5-C6 149°; C10-C11-N12-N13 -142°; N12-N13-C14-C15 96°; Si2 on C5 axial; C24 on C5 equatorial; C11 on C10 equatorial    0.00
2          C1-Si2-C5-C6 -88°; C10-C11-N12-N13 -119°; N12-N13-C14-C15 -112°; Si2 on C5 axial; C24 on C5 equatorial; C11 on C10 equatorial  1.02
3          C1-Si2-C5-C6 -88°; C10-C11-N12-N13 -117°; N12-N13-C14-C15 -111°; Si2 on C5 axial; C24 on C5 equatorial; C11 on C10 equatorial  1.10
4          C1-Si2-C5-C6 148°; C10-C11-N12-N13 -112°; N12-N13-C14-C15 -106°; Si2 on C5 axial; C24 on C5 equatorial; C11 on C10 equatorial  1.13
5          C1-Si2-C5-C6 -83°; C10-C11-N12-N13 -129°; N12-N13-C14-C15 -12°; Si2 on C5 axial; C24 on C5 equatorial; C11 on C10 equatorial   1.43

### CCC(=O)[C@@H](O)Cc1ccccc1

conformer  shape                                                                                                                     relative energy (kcal/mol)
1          C1-C2-C3-O4 -3°; C2-C3-C5-O6 173°; C3-C5-O6-H20 6°; C3-C5-C7-C8 -54°; C5-C7-C8-C9 105°; hydrogen bond O6-H···O4 1.97 Å    0.00
2          C1-C2-C3-O4 -15°; C2-C3-C5-O6 147°; C3-C5-O6-H20 29°; C3-C5-C7-C8 61°; C5-C7-C8-C9 -100°; hydrogen bond O6-H···O4 2.11 Å  0.18
3          C1-C2-C3-O4 0°; C2-C3-C5-O6 158°; C3-C5-O6-H20 18°; C3-C5-C7-C8 68°; C5-C7-C8-C9 -115°; hydrogen bond O6-H···O4 2.00 Å    0.55
4          C1-C2-C3-O4 69°; C2-C3-C5-O6 172°; C3-C5-O6-H20 5°; C3-C5-C7-C8 -53°; C5-C7-C8-C9 103°; hydrogen bond O6-H···O4 1.97 Å    0.87
5          C1-C2-C3-O4 129°; C2-C3-C5-O6 180°; C3-C5-O6-H20 0°; C3-C5-C7-C8 -53°; C5-C7-C8-C9 115°; hydrogen bond O6-H···O4 1.95 Å   1.27